Calculated bond dissociation enthalpies (gas phase, 298.15 K, some bonds left out, ±0.5 kcal/mol):

**CCCNCBr**

| bond | radicals formed | bond dissociation enthalpy (kcal/mol) |
| --- | --- | --- |
| C-H | [CH2]CCNCBr + [H] | 100.8 |
| N-H | CCC[N]CBr + [H] | 99.1 |
| C-H | C[CH]CNCBr + [H] | 98.8 |
| C-H | CCCN[CH]Br + [H] | 97.5 |
| C-H | CC[CH]NCBr + [H] | 93.7 |
| C-C | [CH3] + [CH2]CNCBr | 89.6 |
| C-N | [CH2]CC + [NH]CBr | 88.0 |
| C-N | CCC[NH] + [CH2]Br | 87.9 |
| C-C | [CH2]C + [CH2]NCBr | 83.2 |
| C-Br | [CH2]NCCC + [Br] | 68.8 |

**CCCNCC**

| bond | radicals formed | bond dissociation enthalpy (kcal/mol) |
| --- | --- | --- |
| C-H | [CH2]CNCCC + [H] | 101.6 |
| C-H | [CH2]CCNCC + [H] | 101.4 |
| C-H | C[CH]CNCC + [H] | 99.0 |
| N-H | CCC[N]CC + [H] | 93.6 |
| C-H | CC[CH]NCC + [H] | 92.8 |
| C-H | C[CH]NCCC + [H] | 91.7 |
| C-C | [CH3] + [CH2]CNCC | 89.4 |
| C-N | [CH2]CC + CC[NH] | 82.3 |
| C-C | [CH2]NCCC + [CH3] | 82.2 |
| C-N | CCC[NH] + [CH2]C | 81.9 |
| C-C | [CH2]C + [CH2]NCC | 81.1 |

**CCCNCC(=O)O**

| bond | radicals formed | bond dissociation enthalpy (kcal/mol) |
| --- | --- | --- |
| C-O | CCCNC[C]=O + [OH] | 108.7 |
| C-H | [CH2]CCNCC(=O)O + [H] | 101.8 |
| C-H | C[CH]CNCC(=O)O + [H] | 99.0 |
| N-H | CCC[N]CC(=O)O + [H] | 94.6 |
| C-H | CC[CH]NCC(=O)O + [H] | 92.6 |
| C-C | [CH3] + [CH2]CNCC(=O)O | 89.7 |
| C-C | [CH2]NCCC + O=[C]O | 85.3 |
| C-N | [CH2]CC + [NH]CC(=O)O | 83.2 |
| C-C | [CH2]C + [CH2]NCC(=O)O | 81.9 |
| C-N | CCC[NH] + [CH2]C(=O)O | 78.8 |
| C-H | CCCN[CH]C(=O)O + [H] | 78.7 |

**CCCNCC(=O)OC**

| bond | radicals formed | bond dissociation enthalpy (kcal/mol) |
| --- | --- | --- |
| C-H | [CH2]CCNCC(=O)OC + [H] | 101.2 |
| C-O | CCCNC[C]=O + C[O] | 99.5 |
| C-H | [CH2]OC(=O)CNCCC + [H] | 99.5 |
| C-H | C[CH]CNCC(=O)OC + [H] | 98.8 |
| N-H | CCC[N]CC(=O)OC + [H] | 96.9 |
| C-H | CC[CH]NCC(=O)OC + [H] | 92.1 |
| C-C | [CH3] + [CH2]CNCC(=O)OC | 89.5 |
| C-C | [CH2]NCCC + CO[C]=O | 86.0 |
| C-N | [CH2]CC + COC(=O)C[NH] | 82.8 |
| C-C | [CH2]C + [CH2]NCC(=O)OC | 81.6 |
| C-H | CCCN[CH]C(=O)OC + [H] | 79.0 |
| C-N | CCC[NH] + [CH2]C(=O)OC | 78.6 |

**CCCNCC(C)=O**

| bond | radicals formed | bond dissociation enthalpy (kcal/mol) |
| --- | --- | --- |
| C-H | [CH2]CCNCC(C)=O + [H] | 100.6 |
| C-H | C[CH]CNCC(C)=O + [H] | 98.7 |
| C-H | [CH2]C(=O)CNCCC + [H] | 96.4 |
| N-H | CCC[N]CC(C)=O + [H] | 94.8 |
| C-H | CC[CH]NCC(C)=O + [H] | 91.5 |
| C-C | [CH3] + [CH2]CNCC(C)=O | 89.4 |
| C-C | CCCNC[C]=O + [CH3] | 83.8 |
| C-N | [CH2]CC + CC(=O)C[NH] | 82.4 |
| C-C | [CH2]C + [CH2]NCC(C)=O | 80.7 |
| C-N | CCC[NH] + [CH2]C(C)=O | 76.8 |
| C-C | [CH2]NCCC + C[C]=O | 76.0 |
| C-H | CCCN[CH]C(C)=O + [H] | 74.5 |

**CCCNCC(F)(F)F**

| bond | radicals formed | bond dissociation enthalpy (kcal/mol) |
| --- | --- | --- |
| C-F | CCCNC[C](F)F + [F] | 127.2 |
| C-H | [CH2]CCNCC(F)(F)F + [H] | 101.0 |
| C-H | C[CH]CNCC(F)(F)F + [H] | 98.9 |
| N-H | CCC[N]CC(F)(F)F + [H] | 95.0 |
| C-H | CC[CH]NCC(F)(F)F + [H] | 92.8 |
| C-C | [CH2]NCCC + F[C](F)F | 92.6 |
| C-H | CCCN[CH]C(F)(F)F + [H] | 91.1 |
| C-C | [CH3] + [CH2]CNCC(F)(F)F | 89.6 |
| C-N | CCC[NH] + [CH2]C(F)(F)F | 84.4 |
| C-N | [CH2]CC + [NH]CC(F)(F)F | 84.3 |
| C-C | [CH2]C + [CH2]NCC(F)(F)F | 82.2 |